**Bonds broken and formed (computed, isolated molecules, 298.15 K, bond dissociation enthalpies in kJ/mol, from a machine-learned potential, ±2 kJ/mol)**

O=CC=CC(O)S + ClCl → OC(S)Cl + O=CC=CCl: ΔH -80 kJ/mol
  broken: C-C in O=CC=CC(O)S 402, Cl-Cl in ClCl 242
  formed: C-Cl in OC(S)Cl 326, C-Cl in O=CC=CCl 398